# Conformers, calculated (gas phase, atoms numbered as in the SMILES, hydrogens last, ±0.4 kJ/mol)

## CC(=O)NCC#C[SiH3]

| conformer | shape | ΔE (kJ/mol) |
| --- | --- | --- |
| 1 | C1-C2-N4-C5 -178°; C2-N4-C5-C6 -177° | 0.00 |
| 2 | C1-C2-N4-C5 179°; C2-N4-C5-C6 -168° | 0.11 |
| 3 | C1-C2-N4-C5 -180°; C2-N4-C5-C6 -173° | 1.13 |
| 4 | C1-C2-N4-C5 17°; C2-N4-C5-C6 72° | 10.27 |
| 5 | C1-C2-N4-C5 7°; C2-N4-C5-C6 -176° | 14.90 |

## SCNCC1CC1

| conformer | shape | ΔE (kJ/mol) |
| --- | --- | --- |
| 1 | H8-S1-C2-N3 -77°; S1-C2-N3-C4 65°; C2-N3-C4-C5 -178°; N3-C4-C5-C6 84° | 0.00 |
| 2 | H8-S1-C2-N3 -78°; S1-C2-N3-C4 -63°; C2-N3-C4-C5 174°; N3-C4-C5-C6 -154° | 0.71 |
| 3 | H8-S1-C2-N3 73°; S1-C2-N3-C4 58°; C2-N3-C4-C5 67°; N3-C4-C5-C6 -163° | 1.61 |
| 4 | H8-S1-C2-N3 -75°; S1-C2-N3-C4 66°; C2-N3-C4-C5 -178°; N3-C4-C5-C6 -149° | 5.05 |
| 5 | H8-S1-C2-N3 -59°; S1-C2-N3-C4 -174°; C2-N3-C4-C5 177°; N3-C4-C5-C6 -154° | 7.42 |

## CC(=O)OC1=CCC[C@H]1c1ccco1

| conformer | shape | ΔE (kJ/mol) |
| --- | --- | --- |
| 1 | C1-C2-O4-C5 169°; C2-O4-C5-C6 131°; C8-C9-C10-C11 -133° | 0.00 |
| 2 | C1-C2-O4-C5 173°; C2-O4-C5-C6 133°; C8-C9-C10-C11 -130° | 3.00 |
| 3 | C1-C2-O4-C5 -177°; C2-O4-C5-C6 -6°; C8-C9-C10-C11 94° | 4.15 |
| 4 | C1-C2-O4-C5 -178°; C2-O4-C5-C6 -8°; C8-C9-C10-C11 -119° | 4.86 |
| 5 | C1-C2-O4-C5 -176°; C2-O4-C5-C6 0°; C8-C9-C10-C11 -128° | 5.54 |

## C1C[C@H]2CC[C@H]3OCNC[C@]23C1

| conformer | shape | ΔE (kJ/mol) |
| --- | --- | --- |
| 1 | C5 on C6 equatorial; C12 on C11 axial; C3 on C11 equatorial | 0.00 |
| 2 | C5 on C6 equatorial; C12 on C11 axial; C3 on C11 equatorial | 10.52 |
| 3 | C5 on C6 equatorial; C12 on C11 axial; C3 on C11 equatorial | 24.18 |

## C1C[C@H]2CC[C@H]3OCNC[C@@]23C1

| conformer | shape | ΔE (kJ/mol) |
| --- | --- | --- |
| 1 | C5 on C6 axial; C12 on C11 axial; C3 on C11 equatorial | 0.00 |
| 2 | C5 on C6 axial; C12 on C11 axial; C3 on C11 equatorial | 13.78 |
| 3 | differs in other angles | 25.44 |
| 4 | differs in other angles | 32.12 |

## CC(C)(C)[C@H]1CCO[C@H]1CCC[C@@]12CCCNCC[C@@H]1SCS2

| conformer | shape | ΔE (kJ/mol) |
| --- | --- | --- |
| 1 | C1-C2-C5-C6 60°; O8-C9-C10-C11 -169°; C9-C10-C11-C12 -173°; C10-C11-C12-C13 172°; C11-C12-C13-C14 56° | 0.00 |
| 2 | C1-C2-C5-C6 -61°; O8-C9-C10-C11 -65°; C9-C10-C11-C12 173°; C10-C11-C12-C13 66°; C11-C12-C13-C14 38° | 5.12 |
| 3 | C1-C2-C5-C6 61°; O8-C9-C10-C11 -64°; C9-C10-C11-C12 -163°; C10-C11-C12-C13 -73°; C11-C12-C13-C14 69° | 6.58 |
| 4 | C1-C2-C5-C6 -54°; O8-C9-C10-C11 33°; C9-C10-C11-C12 173°; C10-C11-C12-C13 172°; C11-C12-C13-C14 49° | 7.79 |
| 5 | C1-C2-C5-C6 -48°; O8-C9-C10-C11 -57°; C9-C10-C11-C12 178°; C10-C11-C12-C13 -177°; C11-C12-C13-C14 -59° | 8.10 |